Computed geometry (isolated molecules, Å, at the energy minimum)

29
C13H13F3
F -0.626 -1.222 4.980
H -2.310 0.585 -0.610
C 0.981 0.020 -2.586
H 1.888 -0.198 -3.133
C -1.380 0.828 -2.548
H -0.007 0.710 -4.288
H -2.209 0.485 -3.171
C 0.995 -0.258 -1.108
H 2.371 -0.044 0.576
C -1.462 0.188 -1.169
C 2.316 0.151 -0.494
H -0.719 -2.077 0.587
C -0.693 -1.764 2.697
H -1.622 -0.888 -1.276
H 0.027 1.501 -0.385
C -0.116 0.888 2.098
H 0.930 -1.340 -0.942
F 2.547 1.478 -0.687
C -0.515 -0.829 3.701
C -0.079 0.517 -3.225
C -0.289 -0.021 1.056
H -1.494 1.914 -2.465
C -0.577 -1.350 1.376
C -0.227 0.494 3.429
F 3.340 -0.518 -1.094
H -0.093 1.193 4.241
H -0.918 -2.789 2.953
H 0.111 1.921 1.868
C -0.172 0.425 -0.381

Structure: Fc1ccc([C@@H]2CCC=C[C@H]2C(F)F)cc1

26
C12H12F2
H -0.803 1.400 -3.727
C 2.271 0.840 -2.417
C 1.282 1.198 -3.312
C 1.891 0.372 -1.163
H -1.814 -1.001 0.161
H 1.064 -0.596 1.065
H -0.197 -2.604 2.180
C -0.856 -1.379 0.528
H -1.165 1.434 0.885
H -0.524 -2.142 -0.176
H -1.056 1.121 3.513
H -1.568 -1.205 3.938
C 0.549 0.261 -0.807
C -0.062 1.107 -2.999
H 3.309 0.931 -2.699
C -0.419 0.636 -1.741
C -1.052 -1.973 1.918
H -1.925 -2.628 1.930
C 0.161 -0.237 0.562
C -0.923 0.378 2.738
F 1.635 1.653 -4.526
C -1.208 -0.906 2.961
H -1.469 0.564 -1.491
H 2.654 0.097 -0.447
C -0.396 0.879 1.431
F 0.622 1.798 1.695

Structure: Fc1ccc([C@@H]2CCC=C[C@H]2F)cc1

27
C12H13FS
C 0.345 1.492 2.466
C 0.742 -1.558 -0.767
H -2.347 -0.275 -1.237
H 1.783 3.414 0.236
H 0.848 1.648 -1.376
C 0.928 1.504 -0.298
H -1.141 1.140 0.107
H 1.891 1.022 -0.108
H 1.675 -1.356 -0.257
H 0.047 3.443 0.051
C -0.323 -0.662 -0.651
H -2.556 -2.337 -2.618
C 0.877 2.839 0.432
H 1.452 -3.410 -1.627
S -1.478 -0.473 2.430
C -1.509 -0.954 -1.323
C -0.200 0.587 0.183
C 0.633 -2.713 -1.531
C 0.714 2.648 1.911
H -1.524 -1.556 1.644
F -0.674 -4.078 -2.925
C -1.640 -2.104 -2.096
H 0.813 -0.468 1.773
C 0.009 0.265 1.667
H 0.274 1.407 3.543
C -0.561 -2.963 -2.183
H 0.921 3.495 2.554

Structure: Fc1ccc([C@@H]2CCC=C[C@H]2S)cc1

29
C12H15FSi
H 0.770 0.206 -1.905
H 1.969 -0.658 1.798
C -0.138 -1.973 -0.285
Si 2.113 0.458 0.842
H 0.227 -4.101 -0.146
H 2.673 -0.058 -0.424
H 0.071 1.520 1.552
H -1.366 2.314 -2.387
H 0.396 -1.875 -1.220
C -1.410 -1.030 1.512
C -0.723 -0.855 0.308
C 0.468 1.348 0.544
C -0.577 0.538 -0.256
C -0.320 2.016 -2.267
H -1.878 -0.174 1.983
C -0.241 0.586 -1.745
C -1.507 -2.274 2.120
H 0.125 2.075 -3.263
H -0.922 -0.060 -2.302
C 0.724 2.681 -0.097
H -2.037 -2.415 3.049
F -0.990 -4.565 2.080
C -0.223 -3.231 0.307
H 0.578 3.975 -1.730
H 1.233 3.427 0.502
C 0.369 2.983 -1.349
H -1.538 1.049 -0.125
H 3.057 1.446 1.404
C -0.903 -3.355 1.501

Structure: Fc1ccc([C@@H]2CCC=C[C@@H]2[SiH3])cc1